Bonds broken and formed (computed, isolated molecules, 298.15 K, bond dissociation enthalpies in kJ/mol, ±2 kJ/mol):

CSc1cc(C(=O)O)ccn1 + hydrogen ([H][H]) → O=C(O)c1ccnc(S)c1 + methane (C): ΔH -53.2 kJ/mol
  broken: S-C in CSc1cc(C(=O)O)ccn1 312.2, H-H in hydrogen ([H][H]) 435.4
  formed: S-H in O=C(O)c1ccnc(S)c1 362.8, C-H in methane (C) 438.0

CSc1cc(C(F)(F)F)ccn1 + chlorine (ClCl) → hydrogen chloride (Cl) + CSc1cc(C(F)(F)F)c(Cl)cn1: ΔH -106.0 kJ/mol
  broken: H-C in CSc1cc(C(F)(F)F)ccn1 483.4, Cl-Cl in chlorine (ClCl) 242.0
  formed: H-Cl in hydrogen chloride (Cl) 431.1, C-Cl in CSc1cc(C(F)(F)F)c(Cl)cn1 400.3